**Reaction enthalpies from bond strengths, computed (gas phase, 298.15 K, bond dissociation enthalpies in kJ/mol, machine-learned potential, ±2 kJ/mol)**

O=[N+]([O-])c1cccnc1C1CC1 + methane, C -> Cc1cccnc1C1CC1 + O=[NH+][O-]
Broken: C-N in O=[N+]([O-])c1cccnc1C1CC1 289, C-H in methane, C 438
Formed: C-C in Cc1cccnc1C1CC1 431, N-H in O=[NH+][O-] 294
ΔH = 727 - 725 = 2 kJ/mol